**Heats of reaction, computed (gas phase, 298.15 K, from a machine-learned potential, ±0.6 kcal/mol)**

reaction,ΔH (kcal/mol)
c1cc2nonc2nn1 + ClCl → Clc1cc2nonc2nn1 + Cl,-26.8
c1cc2nonc2nn1 + ClCl → Clc1cnnc2nonc12 + Cl,-26.0
c1cc2nsnc2nn1 + ClCl → Clc1cc2nsnc2nn1 + Cl,-27.5
c1cc2nsnc2nn1 + O[N+](=O)[O-] → O=[N+]([O-])c1cc2nsnc2nn1 + O,-23.6